Bond strengths, computed (gas phase, 298.15 K, ±2 kJ/mol):

CN(C)CC(N)CCN

bond  radicals formed                          bond dissociation enthalpy (kJ/mol)
C-C   [CH2]N(C)C + N[CH]CCN                    318
C-N   methyl radical, [CH3] + C[N]CC(N)CCN     330
C-N   C[N]C + [CH2]C(N)CCN                     338
C-C   CN(C)C[CH]N + [CH2]CN                    343
C-C   [CH2]C(N)CN(C)C + [CH2]N                 347
C-N   [CH2]CC(N)CN(C)C + amino radical, [NH2]  358
C-N   CN(C)C[CH]CCN + amino radical, [NH2]     364
C-H   CN(C)C[C](N)CCN + hydrogen atom, [H]     370
C-H   CN(C)CC(N)C[CH]N + hydrogen atom, [H]    381
C-H   [CH2]N(C)CC(N)CCN + hydrogen atom, [H]   389
C-H   CN(C)[CH]C(N)CCN + hydrogen atom, [H]    393
N-H   CN(C)CC(N)CC[NH] + hydrogen atom, [H]    418
C-H   CN(C)CC(N)[CH]CN + hydrogen atom, [H]    421
N-H   CN(C)CC([NH])CCN + hydrogen atom, [H]    423

CN(C)CC(N)CCO

bond  radicals formed                            bond dissociation enthalpy (kJ/mol)
C-C   [CH2]N(C)C + N[CH]CCO                      323
C-N   methyl radical, [CH3] + C[N]CC(N)CCO       325
C-N   C[N]C + [CH2]C(N)CCO                       338
C-C   CN(C)C[CH]N + [CH2]CO                      353
C-N   CN(C)C[CH]CCO + amino radical, [NH2]       356
C-H   CN(C)C[C](N)CCO + hydrogen atom, [H]       374
C-C   [CH2]C(N)CN(C)C + [CH2]O                   375
C-H   CN(C)CC(N)C[CH]O + hydrogen atom, [H]      385
C-H   [CH2]N(C)CC(N)CCO + hydrogen atom, [H]     388
C-H   CN(C)[CH]C(N)CCO + hydrogen atom, [H]      389
C-O   [CH2]CC(N)CN(C)C + hydroxyl radical, [OH]  404
C-H   CN(C)CC(N)[CH]CO + hydrogen atom, [H]      420
N-H   CN(C)CC([NH])CCO + hydrogen atom, [H]      420
O-H   CN(C)CC(N)CC[O] + hydrogen atom, [H]       449